# Reaction enthalpies from bond strengths, calculated (isolated molecules, 298.15 K, bond dissociation enthalpies in kcal/mol, ±0.5 kcal/mol)

C#CCCCCC=O + BrBr → O=CBr + C#CCCCCBr; broken C-C in C#CCCCCC=O 83.9, Br-Br in BrBr 46.0; formed C-Br in O=CBr 67.7, C-Br in C#CCCCCBr 71.8; ΔH 129.9 - 139.5 = -9.6 kcal/mol